Reaction energies, computed (isolated molecules, 298.15 K, from a machine-learned potential, ±0.03 eV)

{"reaction": "Cc1ccc(C#N)cc1 + OC(O)CCCl = N#Cc1ccc(C(O)(O)CCCl)cc1 + methane (C)", "type": "reverse of the exchange of groups with methane", "heat_of_reaction_ev": -0.263, "gibbs_energy_of_reaction_ev": -0.104}
{"reaction": "CCCCl + N#Cc1ccc(C(O)O)cc1 = N#Cc1ccc(C(O)(O)CCCl)cc1 + methane (C)", "type": "reverse of the exchange of groups with methane", "heat_of_reaction_ev": -0.369, "gibbs_energy_of_reaction_ev": -0.228}